Isomers (calculated, gas phase, 298.15 K)

C11H21NO (±1 kJ/mol)

| isomer | ΔH relative to the lowest isomer listed (kJ/mol) |
| --- | --- |
| C1CC[C@H]2CCOCCC[C@H]2NC1 | 0 |
| C1CC[C@H]2CCOCCC[C@@H]2NC1 | 2 |

C7H6N2O3 (±2 kJ/mol)

| isomer | ΔH relative to the lowest isomer listed (kJ/mol) |
| --- | --- |
| NC(=O)c1cnccc1C(=O)O | 0 |
| CC(=O)c1ccnc(C(=O)O)n1 | 58 |
| CC(=O)c1ncc(C(=O)O)cn1 | 65 |
| N#CCc1cc(CC(=O)O)no1 | 192 |
| CC(=O)Oc1ccc(C=O)nn1 | 194 |
| C=C/C=C(\CC#N)C(=O)[N+](=O)[O-] | 495 |
| C=C/C=C(\C(=O)CC#N)[N+](=O)[O-] | 502 |
| O=[N+]([O-])/N=C/C=C/c1ccco1 | 535 |

C9H12O4 (±1 kJ/mol)

| isomer | ΔH relative to the lowest isomer listed (kJ/mol) |
| --- | --- |
| C=C[C@H](O/C=C\OC(C)=O)[C@@H]1CO1 | 0 |
| C=C[C@H](O/C=C\OC(C)=O)[C@H]1CO1 | 3 |
| C=C[C@H](O/C=C/OC(C)=O)[C@@H]1CO1 | 8 |
| C=C[C@H](O/C=C/OC(C)=O)[C@H]1CO1 | 8 |

C12H14O4 (±3 kJ/mol)

| isomer | ΔH relative to the lowest isomer listed (kJ/mol) |
| --- | --- |
| CC(C)COC(=O)c1cccc(C(=O)O)c1 | 0 |
| CCCOC(=O)c1cccc(C(=O)OC)c1 | 48 |
| CCc1cccc(C(=O)OCC(=O)OC)c1 | 64 |
| CC(=O)COC(=O)OCCc1ccccc1 | 92 |
| CC(=O)[C@H](O)C(=O)OCCc1ccccc1 | 95 |
| CC(=O)COC(=O)[C@H](O)Cc1ccccc1 | 97 |
| O=C(CCO)CCC(=O)Oc1ccccc1 | 101 |
| COC(=O)CCC(=O)c1ccc(OC)cc1 | 123 |
| COc1ccc(C(=O)CCC(=O)CO)cc1 | 157 |
| COCC(=O)CCC(=O)Oc1ccccc1 | 158 |
| COc1ccc(C(=O)CC(=O)CCO)cc1 | 166 |
| COCC(=O)CC(=O)c1ccc(OC)cc1 | 222 |

C13H11F (±1 kJ/mol)

| isomer | ΔH relative to the lowest isomer listed (kJ/mol) |
| --- | --- |
| C#C/C=C(/c1ccc(F)cc1)C1CC1 | 0 |
| C#C/C=C(\c1ccc(F)cc1)C1CC1 | 3 |

C9H10N4O4S (±1.2 kJ/mol)

| isomer | ΔH relative to the lowest isomer listed (kJ/mol) |
| --- | --- |
| CS(=O)(=O)c1cc(/C=N/c2cnoc2)nn1CO | 0 |
| CS(=O)(=O)c1cc(/C=N\c2cnoc2)nn1CO | 17 |

C10H18N2OS (±1 kJ/mol)

| isomer | ΔH relative to the lowest isomer listed (kJ/mol) |
| --- | --- |
| CC(C)N[C@H]1CSC[C@H](O)C[C@@H]1C#N | 0 |
| CC(C)N[C@H]1CSC[C@@H](O)C[C@@H]1C#N | 1 |
| CC(C)N[C@H]1CSC[C@@H](O)C[C@H]1C#N | 9 |
| CC(C)N[C@H]1CSC[C@H](O)C[C@H]1C#N | 9 |

C21H27N (±1.3 kJ/mol)

| isomer | ΔH relative to the lowest isomer listed (kJ/mol) |
| --- | --- |
| c1cc(C[C@H]2CC[C@@H]3CCCCC[C@H]3C2)c2cnccc2c1 | 0 |
| c1cc(C[C@H]2CC[C@@H]3CCCCC[C@@H]3C2)c2cnccc2c1 | 2 |
| c1cc(C[C@H]2CC[C@H]3CCCCC[C@H]3C2)c2cnccc2c1 | 2 |
| c1cc(C[C@H]2CC[C@H]3CCCCC[C@@H]3C2)c2cnccc2c1 | 6 |